Relaxed molecules: computed positions (Å); atoms in the order of the SMILES, hydrogens last

CC(=O)OCCS

15
CC(=O)OCCS
C 1.126 1.168 -2.140
C 0.798 0.752 -0.738
O 0.919 1.439 0.242
O 0.343 -0.517 -0.707
C 0.018 -1.021 0.598
C -1.362 -0.564 1.023
S -1.819 -1.265 2.628
H 1.879 0.501 -2.553
H 1.489 2.189 -2.138
H 0.237 1.087 -2.762
H 0.054 -2.102 0.507
H 0.768 -0.685 1.312
H -1.416 0.520 1.060
H -2.111 -0.927 0.321
H -0.924 -0.580 3.349

Double bond: C2=O3

Angles: C1–C2–O3 126°, C1–C2–O4 111°, O3–C2–O4 124°, C2–O4–C5 115°, O4–C5–C6 111°, C5–C6–S7 111°

CC(=O)O/C=C(/C)S(C)(=O)=O

21
CC(=O)O/C=C(/C)S(C)(=O)=O
C -1.407 -3.028 0.688
C -1.651 -1.583 0.976
O -2.525 -1.119 1.649
O -0.704 -0.817 0.340
C -0.809 0.539 0.488
C -0.032 1.375 -0.202
C -0.113 2.863 -0.043
S 1.129 0.768 -1.399
C 2.276 -0.179 -0.449
O 0.462 -0.118 -2.304
O 1.824 1.918 -1.900
H -2.154 -3.628 1.193
H -1.448 -3.191 -0.387
H -0.410 -3.305 1.025
H -1.551 0.872 1.200
H -0.348 3.338 -0.992
H 0.839 3.270 0.293
H -0.885 3.114 0.681
H 1.749 -1.002 0.024
H 3.009 -0.551 -1.162
H 2.751 0.469 0.281

Double bonds: C2=O3, C5=C6, S8=O10, S8=O11

Angles: C1–C2–O3 127°, C1–C2–O4 110°, O3–C2–O4 123°, C2–O4–C5 117°, O4–C5–C6 121°, C5–C6–C7 122°, C5–C6–S8 121°, C7–C6–S8 117°, C6–S8–C9 104°, C6–S8–O10 109°, C6–S8–O11 106°, C9–S8–O10 108°, C9–S8–O11 108°, O10–S8–O11 120°

C5=C6 Z: O4 and S8 on the same side

COC/C=C/C=C/C=C/SC

25
COC/C=C/C=C/C=C/SC
C -1.295 -4.178 -1.717
O -2.593 -3.933 -1.222
C -2.583 -3.089 -0.084
C -2.197 -1.681 -0.411
C -1.129 -1.063 0.113
C -0.742 0.297 -0.192
C 0.356 0.888 0.321
C 0.759 2.241 0.022
C 1.886 2.790 0.510
S 2.452 4.375 0.061
C 3.471 4.750 1.498
H -0.666 -4.639 -0.949
H -0.811 -3.262 -2.061
H -1.400 -4.864 -2.553
H -1.904 -3.491 0.679
H -3.599 -3.126 0.309
H -2.826 -1.160 -1.125
H -0.500 -1.605 0.814
H -1.372 0.854 -0.879
H 0.988 0.323 1.000
H 0.119 2.824 -0.632
H 2.531 2.222 1.170
H 2.864 4.834 2.396
H 4.236 3.989 1.630
H 3.954 5.704 1.301

Double bonds: C4=C5, C6=C7, C8=C9

Angles: C1–O2–C3 112°, O2–C3–C4 113°, C3–C4–C5 124°, C4–C5–C6 124°, C5–C6–C7 123°, C6–C7–C8 124°, C7–C8–C9 123°, C8–C9–S10 123°, C9–S10–C11 100°

C4=C5 E: C3 and C6 on opposite sides
C6=C7 E: C5 and C8 on opposite sides
C8=C9 E: C7 and S10 on opposite sides